Reaction energies, computed (isolated molecules, 298.15 K, machine-learned potential, ±3 kJ/mol):

reaction	type	ΔH (kJ/mol)
C=COC(=O)Cc1ccco1 + ClCl → C=COC(=O)Cc1occc1Cl + Cl	chlorination of the aromatic ring	-112.6
C=COC(=O)Cc1ccncc1 + ClCl → C=COC(=O)C(Cl)c1ccncc1 + Cl	chlorination of a saturated carbon	-101.5
C#CCC(=O)OCC + ClCl → C#CCC(=O)OCCCl + Cl	chlorination of a saturated carbon	-112.4
C#CCC(=O)OCC#N + C → C#CCC + N#CCOC=O	exchange of groups with methane	27.9
C#CCC(=O)OCC(=O)OC + ClCl → C#CC(Cl)C(=O)OCC(=O)OC + Cl	chlorination of a saturated carbon	-90.3
C#CCC(=O)OCC(C)(C)C + O → C#CCC(=O)O + CC(C)(C)CO	hydrolysis of the C(=O)-O bond	21.6
C#CCC(=O)OCCC=C + Br → C#CCC(=O)OCCCCBr	addition of hydrogen bromide to the C=C bond	-71.3
C#CCC(=O)OCCN + O → C#CCC(=O)O + NCCO	hydrolysis of the C(=O)-O bond	12.4